Bond dissociation enthalpies (computed, gas phase, 298.15 K, ±0.02 eV):

**CSCC=NCC=O**

bond: radicals formed; bond dissociation enthalpy (eV)
C-S: methyl radical, [CH3] + O=CCN=CC[S]; 3.268
C-S: C[S] + [CH2]C=NCC=O; 2.726
C-C: [CH2]SC + [CH]=NCC=O; 3.663
C-N: CSCC=[N] + [CH2]C=O; 2.929
C-C: [CH2]N=CCSC + formyl radical, [CH]=O; 3.060
C-H: [CH2]SCC=NCC=O + hydrogen atom, [H]; 4.100
C-H: CS[CH]C=NCC=O + hydrogen atom, [H]; 3.688
C-H: CSC[C]=NCC=O + hydrogen atom, [H]; 4.271
C-H: CSCC=N[CH]C=O + hydrogen atom, [H]; 3.490
C-H: CSCC=NC[C]=O + hydrogen atom, [H]; 3.872

**NC(=O)c1ccc2nc(N)[nH]c2c1**

C-N: amino radical, [NH2] + Nc1nc2ccc([C]=O)cc2[nH]1; 4.225
C-C: N[C]=O + Nc1nc2cc[c]cc2[nH]1; 4.446
C-N: NC(=O)c1ccc2n[c][nH]c2c1 + amino radical, [NH2]; 4.874
N-H: [NH]C(=O)c1ccc2nc(N)[nH]c2c1 + hydrogen atom, [H]; 4.771
C-H: NC(=O)c1[c]cc2nc(N)[nH]c2c1 + hydrogen atom, [H]; 4.812
C-H: NC(=O)c1c[c]c2nc(N)[nH]c2c1 + hydrogen atom, [H]; 4.972
N-H: [NH]c1nc2ccc(C(N)=O)cc2[nH]1 + hydrogen atom, [H]; 3.838
N-H: NC(=O)c1ccc2c(c1)[N]C(N)=N2 + hydrogen atom, [H]; 3.827
C-H: NC(=O)c1[c]c2[nH]c(N)nc2cc1 + hydrogen atom, [H]; 4.889